Molecules relaxed and distorted: calculated positions (Å); atoms in the order of the SMILES, hydrogens last

# CC(=O)C[C@H]1CC[C@H](C(N)=O)CC1

1186 meV higher:
30
positions
C 0.099 4.545 -0.661
C 0.617 3.202 -0.213
O 1.342 3.088 0.751
C 0.187 2.012 -1.044
C 0.463 0.659 -0.409
C -0.426 0.420 0.810
C -0.156 -0.943 1.436
C -0.352 -2.070 0.417
C -0.006 -3.396 1.065
N -1.059 -4.214 1.332
O 1.137 -3.706 1.342
C 0.530 -1.834 -0.808
C 0.268 -0.465 -1.424
H 0.205 4.660 -1.739
H -0.966 4.608 -0.432
H 0.626 5.340 -0.142
H 0.716 2.100 -2.000
H -0.875 2.118 -1.288
H 1.504 0.650 -0.073
H -1.474 0.475 0.496
H -0.262 1.205 1.547
H -0.808 -1.100 2.298
H 0.874 -0.988 1.798
H -1.402 -2.079 0.104
H -2.002 -3.939 1.142
H -0.831 -5.333 1.962
H 1.571 -1.912 -0.491
H 0.361 -2.622 -1.545
H -0.758 -0.425 -1.807
H 0.930 -0.313 -2.279

Relaxed:
30
positions
C 0.099 4.545 -0.661
C 0.617 3.202 -0.213
O 1.342 3.088 0.751
C 0.187 2.012 -1.044
C 0.463 0.659 -0.409
C -0.426 0.420 0.810
C -0.156 -0.943 1.436
C -0.352 -2.070 0.417
C -0.006 -3.396 1.065
N -1.059 -4.214 1.332
O 1.137 -3.706 1.342
C 0.530 -1.834 -0.808
C 0.268 -0.465 -1.424
H 0.205 4.660 -1.739
H -0.966 4.608 -0.432
H 0.626 5.340 -0.142
H 0.716 2.100 -2.000
H -0.875 2.118 -1.288
H 1.504 0.650 -0.073
H -1.474 0.475 0.496
H -0.262 1.205 1.547
H -0.808 -1.100 2.298
H 0.874 -0.988 1.798
H -1.402 -2.079 0.104
H -2.002 -3.939 1.142
H -0.884 -5.075 1.816
H 1.571 -1.912 -0.491
H 0.361 -2.622 -1.545
H -0.758 -0.425 -1.807
H 0.930 -0.313 -2.279

# O=C(/C=C\[C@@H](O)[C@@H]1CO1)CO

Relaxed:
21
positions
O -0.349 1.605 -0.786
C -0.391 0.708 -1.612
C -0.202 -0.715 -1.289
C -0.272 -1.225 -0.052
C -0.505 -0.480 1.224
O -1.043 -1.403 2.148
C 0.798 0.097 1.746
C 1.696 -0.709 2.566
O 0.823 0.265 3.165
C -0.659 1.046 -3.060
O -0.834 2.418 -3.242
H -0.049 -1.383 -2.128
H -0.155 -2.294 0.081
H -1.191 0.354 1.058
H -0.934 -1.001 3.018
H 1.190 0.931 1.179
H 2.746 -0.455 2.608
H 1.433 -1.736 2.778
H 0.182 0.677 -3.656
H -1.547 0.492 -3.382
H -0.735 2.811 -2.364

1819 meV higher:
21
positions
O -0.388 1.611 -0.763
C -0.405 0.702 -1.614
C -0.260 -0.758 -1.259
C -0.292 -1.257 -0.077
C -0.582 -0.397 1.223
O -0.882 -1.426 2.161
C 0.816 0.127 1.778
C 1.699 -0.753 2.645
O 0.848 0.170 3.146
C -0.691 1.056 -3.002
O -0.797 2.450 -3.306
H -0.054 -1.458 -2.109
H -0.169 -2.301 0.016
H -1.156 0.369 1.088
H -0.959 -1.036 3.023
H 1.184 0.960 1.109
H 2.797 -0.398 2.610
H 1.325 -1.735 2.740
H 0.254 0.706 -3.626
H -1.541 0.477 -3.403
H -0.704 2.766 -2.387

# CC(=O)/C=C/C=C/C=C/CC(=O)O

Relaxed:
25
positions
C -1.301 -4.166 -2.575
C -1.971 -2.950 -3.167
O -2.752 -3.052 -4.096
C -1.672 -1.620 -2.606
C -0.835 -1.398 -1.575
C -0.557 -0.088 -1.037
C 0.269 0.118 0.008
C 0.557 1.421 0.562
C 1.370 1.611 1.611
C 1.679 2.954 2.183
C 1.472 3.008 3.675
O 1.308 2.063 4.398
O 1.521 4.277 4.128
H -1.644 -5.046 -3.108
H -1.545 -4.260 -1.517
H -0.218 -4.085 -2.660
H -2.186 -0.797 -3.087
H -0.330 -2.233 -1.103
H -1.046 0.759 -1.508
H 0.751 -0.735 0.476
H 0.079 2.275 0.092
H 1.834 0.758 2.091
H 2.727 3.219 2.013
H 1.084 3.738 1.716
H 1.407 4.228 5.085

536 meV higher:
25
positions
C -1.300 -4.160 -2.560
C -2.001 -2.895 -3.188
O -2.768 -3.054 -4.050
C -1.651 -1.629 -2.609
C -0.874 -1.416 -1.586
C -0.551 -0.108 -1.084
C 0.288 0.096 -0.027
C 0.592 1.396 0.557
C 1.363 1.598 1.600
C 1.667 2.963 2.197
C 1.472 2.968 3.677
O 1.270 2.036 4.380
O 1.515 4.286 4.151
H -1.694 -5.039 -3.104
H -1.554 -4.230 -1.517
H -0.228 -4.105 -2.642
H -2.198 -0.809 -3.076
H -0.338 -2.244 -1.099
H -1.017 0.754 -1.495
H 0.737 -0.728 0.461
H 0.109 2.291 0.080
H 1.835 0.773 2.050
H 2.729 3.222 1.999
H 1.096 3.744 1.706
H 1.395 4.228 5.076

# O=C(O)CCC(=O)C1CC1

9302 meV higher:
20
positions
O -2.638 0.398 0.090
C -2.370 -0.694 -0.464
O -3.112 -1.722 -0.715
C -1.379 -0.929 -1.787
C -0.155 0.243 -1.393
C 0.620 -0.018 -0.099
O 0.250 -1.064 0.741
C 1.323 0.761 0.607
C 1.441 1.015 2.079
C 2.531 0.274 1.326
H -4.214 -1.597 -0.096
H -1.717 -0.693 -2.614
H -0.948 -1.622 -1.560
H -0.664 1.309 -1.300
H 0.395 0.207 -2.142
H 1.690 1.671 0.041
H 0.746 0.512 2.687
H 1.705 2.178 2.470
H 3.570 0.882 1.310
H 2.502 -0.788 1.606

Relaxed:
20
positions
O -2.675 0.239 0.036
C -2.445 -0.701 -0.677
O -3.240 -1.786 -0.731
C -1.291 -0.806 -1.636
C -0.209 0.199 -1.305
C 0.470 -0.116 0.010
O 0.231 -1.140 0.616
C 1.444 0.882 0.511
C 1.489 1.079 2.013
C 2.597 0.357 1.338
H -3.956 -1.627 -0.104
H -1.688 -0.636 -2.638
H -0.910 -1.825 -1.604
H -0.619 1.208 -1.244
H 0.559 0.215 -2.081
H 1.619 1.746 -0.113
H 0.782 0.487 2.573
H 1.663 2.083 2.365
H 3.546 0.857 1.222
H 2.629 -0.716 1.453